Calculated positions (bohr), a relaxed molecule. Atoms in the order of the SMILES, hydrogens last

## CC(=O)N[C@@H](O)C(=O)Cc1ccc(C#N)cc1

Bonds of each atom but hydrogen, with their lengths:
C1: C2 2.840, H18 2.054, H19 2.053, H20 2.059
C2: C1 2.840, O3 2.318, N4 2.557
O3: C2 2.318
N4: C2 2.557, C5 2.710, H21 1.902
C5: N4 2.710, O6 2.653, C7 2.884, H22 2.073
O6: C5 2.653, H23 1.830
C7: C5 2.884, O8 2.285, C9 2.856
O8: C7 2.285
C9: C7 2.856, C10 2.850, H24 2.056, H25 2.059
C10: C9 2.850, C11 2.637, C17 2.636
C11: C10 2.637, C12 2.620, H26 2.043
C12: C11 2.620, C13 2.638, H27 2.043
C13: C12 2.638, C14 2.711, C16 2.637
C14: C13 2.711, N15 2.189
N15: C14 2.189
C16: C13 2.637, C17 2.622, H28 2.041
C17: C10 2.636, C16 2.622, H29 2.042

Double bonds: C2=O3, C7=O8
Triple bond: C14#N15
Aromatic bonds: C10:C11, C10:C17, C11:C12, C12:C13, C13:C16, C16:C17

29
CC(=O)N[C@@H](O)C(=O)Cc1ccc(C#N)cc1
C 6.364 4.642 4.798
C 3.823 3.629 4.033
O 2.194 3.058 5.580
N 3.401 3.345 1.527
C 1.061 2.254 0.702
O -1.063 3.621 1.513
C 1.023 2.204 -2.181
O 2.926 2.616 -3.376
C -1.480 1.577 -3.406
C -2.319 -1.053 -2.699
C -1.281 -3.133 -3.944
C -1.981 -5.571 -3.287
C -3.737 -5.946 -1.354
C -4.471 -8.463 -0.666
N -5.060 -10.498 -0.116
C -4.783 -3.879 -0.094
C -4.069 -1.448 -0.768
H 7.406 5.436 3.216
H 6.101 6.068 6.251
H 7.455 3.097 5.611
H 4.664 3.851 0.198
H 0.942 0.306 1.400
H -0.927 3.624 3.338
H -1.223 1.751 -5.438
H -2.867 2.957 -2.765
H 0.080 -2.840 -5.439
H -1.183 -7.183 -4.255
H -6.141 -4.186 1.399
H -4.856 0.158 0.218